Conformers, computed (gas phase, atoms numbered as in the SMILES, hydrogens last, from a machine-learned potential, ±0.1 kcal/mol)

Cc1nc(O)cn1C(=O)CC(F)F:

| conformer | shape | relative energy (kcal/mol) |
| --- | --- | --- |
| 1 | N3-C4-O5-H17 0°; C6-N7-C8-O9 177°; N7-C8-C10-C11 -171°; C8-C10-C11-F12 -169° | 0.00 |
| 2 | N3-C4-O5-H17 -1°; C6-N7-C8-O9 -173°; N7-C8-C10-C11 -102°; C8-C10-C11-F12 -176° | 1.00 |
| 3 | N3-C4-O5-H17 0°; C6-N7-C8-O9 173°; N7-C8-C10-C11 -72°; C8-C10-C11-F12 -178° | 1.62 |
| 4 | N3-C4-O5-H17 0°; C6-N7-C8-O9 3°; N7-C8-C10-C11 168°; C8-C10-C11-F12 -72° | 2.46 |
| 5 | N3-C4-O5-H17 0°; C6-N7-C8-O9 180°; N7-C8-C10-C11 -180°; C8-C10-C11-F12 60° | 3.19 |

O/N=C/c1nsc(Cl)c1CCCCl:

| conformer | shape | relative energy (kcal/mol) |
| --- | --- | --- |
| 1 | H14-O1-N2-C3 180°; N2-C3-C4-N5 173°; C7-C9-C10-C11 -96°; C9-C10-C11-C12 179°; C10-C11-C12-Cl13 66° | 0.00 |
| 2 | H14-O1-N2-C3 -180°; N2-C3-C4-N5 179°; C7-C9-C10-C11 -102°; C9-C10-C11-C12 69°; C10-C11-C12-Cl13 69° | 0.07 |
| 3 | H14-O1-N2-C3 176°; N2-C3-C4-N5 171°; C7-C9-C10-C11 -81°; C9-C10-C11-C12 -78°; C10-C11-C12-Cl13 -74° | 0.90 |
| 4 | H14-O1-N2-C3 180°; N2-C3-C4-N5 -180°; C7-C9-C10-C11 -103°; C9-C10-C11-C12 64°; C10-C11-C12-Cl13 -80° | 1.42 |

O/N=C\c1nsc(Cl)c1CCCCl:

| conformer | shape | relative energy (kcal/mol) |
| --- | --- | --- |
| 1 | H14-O1-N2-C3 -1°; N2-C3-C4-N5 2°; C7-C9-C10-C11 80°; C9-C10-C11-C12 68°; C10-C11-C12-Cl13 67°; hydrogen bond O1-H···N5 1.78 Å | 0.00 |
| 2 | H14-O1-N2-C3 178°; N2-C3-C4-N5 -123°; C7-C9-C10-C11 -67°; C9-C10-C11-C12 -56°; C10-C11-C12-Cl13 -61° | 1.35 |
| 3 | H14-O1-N2-C3 176°; N2-C3-C4-N5 -126°; C7-C9-C10-C11 -109°; C9-C10-C11-C12 64°; C10-C11-C12-Cl13 67° | 1.67 |

Cl[C@H]1C[C@H]2CCN(/C=C/N3CCC[C@H]4CCCCN[C@H]43)[C@H]2N1:

| conformer | shape | relative energy (kcal/mol) |
| --- | --- | --- |
| 1 | C6-N7-C8-C9 7°; C8-C9-N10-C11 -145° | 0.00 |
| 2 | C6-N7-C8-C9 -146°; C8-C9-N10-C11 -138° | 3.27 |
| 3 | C6-N7-C8-C9 -3°; C8-C9-N10-C11 -2° | 5.59 |
| 4 | C6-N7-C8-C9 -134°; C8-C9-N10-C11 -1° | 5.86 |

Cl[C@H]1C[C@H]2CCN(/C=C/N3CCC[C@@H]4CCCCN[C@H]43)[C@H]2N1:

| conformer | shape | relative energy (kcal/mol) |
| --- | --- | --- |
| 1 | C6-N7-C8-C9 -147°; C8-C9-N10-C11 -104° | 0.00 |
| 2 | C6-N7-C8-C9 -146°; C8-C9-N10-C11 -100° | 0.08 |
| 3 | C6-N7-C8-C9 8°; C8-C9-N10-C11 -3° | 0.49 |
| 4 | C6-N7-C8-C9 12°; C8-C9-N10-C11 -95° | 1.67 |
| 5 | C6-N7-C8-C9 -141°; C8-C9-N10-C11 4° | 2.89 |

NCc1ccc2nnnc(Cl)c2c1C(N)=O:

| conformer | shape | relative energy (kcal/mol) |
| --- | --- | --- |
| 1 | H17-N1-C2-C3 176°; N1-C2-C3-C4 -99°; C12-C13-C14-N15 120°; C13-C14-N15-H23 20°; hydrogen bond N15-H···N1 2.12 Å | 0.00 |
| 2 | H17-N1-C2-C3 57°; N1-C2-C3-C4 -94°; C12-C13-C14-N15 -85°; C13-C14-N15-H23 16° | 0.32 |
| 3 | H17-N1-C2-C3 -173°; N1-C2-C3-C4 86°; C12-C13-C14-N15 80°; C13-C14-N15-H23 -17° | 0.44 |
| 4 | H17-N1-C2-C3 165°; N1-C2-C3-C4 -24°; C12-C13-C14-N15 85°; C13-C14-N15-H23 -172° | 1.41 |
| 5 | H17-N1-C2-C3 -55°; N1-C2-C3-C4 88°; C12-C13-C14-N15 -93°; C13-C14-N15-H23 26° | 2.05 |